Electron affinities of radicals, computed (gas phase, 298.15 K, from a machine-learned potential, ±2 kJ/mol):

radical          anion             electron affinity (kJ/mol)
CSCCC[CH]C(N)=O  CSCCC[CH-]C(N)=O  162.8
CSCCCCC([NH])=O  CSCCCCC([NH-])=O  283.3
CSCCC[CH]C=O     CSCCC[CH-]C=O     186.5